Conformers (calculated, gas phase, atoms numbered as in the SMILES, hydrogens last, from a machine-learned potential, ±0.4 kJ/mol):

C[C@H]1S[C@H](C[C@@H](O)F)CN1/C=N/O:

| conformer | shape | relative energy (kJ/mol) |
| --- | --- | --- |
| 1 | S3-C4-C5-C6 66°; C4-C5-C6-O7 65°; C5-C6-O7-H22 -171°; C9-N10-C11-N12 -154°; C11-N12-O13-H26 -179° | 0.0 |
| 2 | S3-C4-C5-C6 179°; C4-C5-C6-O7 -49°; C5-C6-O7-H22 -172°; C9-N10-C11-N12 -155°; C11-N12-O13-H26 -179° | 1.3 |
| 3 | S3-C4-C5-C6 77°; C4-C5-C6-O7 -61°; C5-C6-O7-H22 50°; C9-N10-C11-N12 -158°; C11-N12-O13-H26 -179° | 1.9 |
| 4 | S3-C4-C5-C6 79°; C4-C5-C6-O7 -60°; C5-C6-O7-H22 49°; C9-N10-C11-N12 10°; C11-N12-O13-H26 180° | 2.7 |
| 5 | S3-C4-C5-C6 177°; C4-C5-C6-O7 -51°; C5-C6-O7-H22 -174°; C9-N10-C11-N12 9°; C11-N12-O13-H26 178° | 4.5 |

C[C@H]1S[C@@H](C[C@H](O)F)CN1/C=N/O:

| conformer | shape | relative energy (kJ/mol) |
| --- | --- | --- |
| 1 | S3-C4-C5-C6 -58°; C4-C5-C6-O7 75°; C5-C6-O7-H22 -44°; C9-N10-C11-N12 10°; C11-N12-O13-H26 179° | 0.0 |
| 2 | S3-C4-C5-C6 -62°; C4-C5-C6-O7 -64°; C5-C6-O7-H22 171°; C9-N10-C11-N12 -5°; C11-N12-O13-H26 -177° | 4.8 |
| 3 | S3-C4-C5-C6 -63°; C4-C5-C6-O7 -64°; C5-C6-O7-H22 170°; C9-N10-C11-N12 169°; C11-N12-O13-H26 177° | 4.9 |
| 4 | S3-C4-C5-C6 -176°; C4-C5-C6-O7 51°; C5-C6-O7-H22 173°; C9-N10-C11-N12 166°; C11-N12-O13-H26 177° | 5.4 |
| 5 | S3-C4-C5-C6 -78°; C4-C5-C6-O7 61°; C5-C6-O7-H22 -51°; C9-N10-C11-N12 -162°; C11-N12-O13-H26 178° | 6.7 |

C[C@H]1S[C@H](Cl)C[C@@H](C(F)F)[C@@]1(C)[C@@H](OC(F)(F)F)c1cccnc1:

| conformer | shape | relative energy (kJ/mol) |
| --- | --- | --- |
| 1 | C6-C7-C8-F9 -176°; C7-C11-C13-O14 -171°; C11-C13-O14-C15 -151°; C13-O14-C15-F16 -63°; C11-C13-C19-C20 -71°; C1 on C2 equatorial; Cl5 on C4 axial; C8 on C7 equatorial; C12 on C11 equatorial; C13 on C11 axial | 0.0 |
| 2 | C6-C7-C8-F9 32°; C7-C11-C13-O14 -172°; C11-C13-O14-C15 -149°; C13-O14-C15-F16 59°; C11-C13-C19-C20 -70°; C1 on C2 equatorial; Cl5 on C4 axial; C8 on C7 equatorial; C12 on C11 equatorial; C13 on C11 axial | 2.5 |
| 3 | C6-C7-C8-F9 24°; C7-C11-C13-O14 -174°; C11-C13-O14-C15 -150°; C13-O14-C15-F16 59°; C11-C13-C19-C20 111°; C1 on C2 equatorial; Cl5 on C4 axial; C8 on C7 equatorial; C12 on C11 equatorial; C13 on C11 axial | 3.8 |
| 4 | C6-C7-C8-F9 43°; C7-C11-C13-O14 -62°; C11-C13-O14-C15 -138°; C13-O14-C15-F16 63°; C11-C13-C19-C20 -85°; C1 on C2 equatorial; Cl5 on C4 axial; C8 on C7 equatorial; C12 on C11 equatorial; C13 on C11 axial | 5.1 |
| 5 | C6-C7-C8-F9 -165°; C7-C11-C13-O14 -66°; C11-C13-O14-C15 -136°; C13-O14-C15-F16 -176°; C11-C13-C19-C20 -90°; C1 on C2 equatorial; Cl5 on C4 axial; C8 on C7 equatorial; C12 on C11 equatorial; C13 on C11 axial | 13.7 |

C[C@H]1S[C@H](F)CC[C@@H]1N(c1cnnc2onnc12)C(F)F:

| conformer | shape | relative energy (kJ/mol) |
| --- | --- | --- |
| 1 | C7-C8-N9-C10 -78°; C8-N9-C10-C11 16°; C8-N9-C19-F20 64°; C1 on C2 equatorial; F5 on C4 axial; N9 on C8 equatorial | 0.0 |
| 2 | C7-C8-N9-C10 -54°; C8-N9-C10-C11 -21°; C8-N9-C19-F20 55°; C1 on C2 equatorial; F5 on C4 axial; N9 on C8 equatorial | 1.5 |
| 3 | C7-C8-N9-C10 -35°; C8-N9-C10-C11 141°; C8-N9-C19-F20 -89°; C1 on C2 equatorial; F5 on C4 axial; N9 on C8 equatorial | 10.7 |
| 4 | C7-C8-N9-C10 103°; C8-N9-C10-C11 -17°; C8-N9-C19-F20 -108°; C1 on C2 equatorial; F5 on C4 axial; N9 on C8 equatorial | 13.0 |

C[C@H]1S[C@@H](F)CC[C@H]1N(c1cnnc2onnc12)C(F)F:

| conformer | shape | relative energy (kJ/mol) |
| --- | --- | --- |
| 1 | C7-C8-N9-C10 -140°; C8-N9-C10-C11 168°; C8-N9-C19-F20 -111°; C1 on C2 axial; F5 on C4 axial; N9 on C8 equatorial | 0.0 |
| 2 | C7-C8-N9-C10 -148°; C8-N9-C10-C11 -9°; C8-N9-C19-F20 43°; C1 on C2 axial; F5 on C4 axial; N9 on C8 equatorial | 6.4 |
| 3 | C7-C8-N9-C10 -127°; C8-N9-C10-C11 176°; C8-N9-C19-F20 123° | 12.0 |
| 4 | C7-C8-N9-C10 -144°; C8-N9-C10-C11 -11°; C8-N9-C19-F20 -109°; C1 on C2 axial; F5 on C4 axial; N9 on C8 equatorial | 12.6 |

C[C@H]1S[C@](N)(S(N)(=O)=O)[C@H]2CCNC[C@H]2[C@@H]1[Si](C)(C)C:

| conformer | shape | relative energy (kJ/mol) |
| --- | --- | --- |
| 1 | S3-C4-N5-H25 79°; S3-C4-S6-N7 54°; C4-S6-N7-H27 59°; C15-C16-Si17-C18 -53°; hydrogen bond N5-H···N13 2.12 Å | 0.0 |
| 2 | S3-C4-N5-H25 177°; S3-C4-S6-N7 54°; C4-S6-N7-H27 57°; C15-C16-Si17-C18 66° | 0.4 |
| 3 | S3-C4-N5-H25 45°; S3-C4-S6-N7 59°; C4-S6-N7-H27 91°; C15-C16-Si17-C18 129°; C1 on C2 equatorial; N5 on C4 equatorial; S6 on C4 axial; C11 on C10 axial; C14 on C15 equatorial; Si17 on C16 equatorial; C4 on C10 equatorial; C16 on C15 axial | 4.0 |
| 4 | S3-C4-N5-H25 175°; S3-C4-S6-N7 -47°; C4-S6-N7-H27 105°; C15-C16-Si17-C18 -117°; C1 on C2 equatorial; N5 on C4 equatorial; S6 on C4 axial; C11 on C10 axial; C14 on C15 equatorial; Si17 on C16 equatorial; C4 on C10 equatorial; C16 on C15 axial | 7.3 |
| 5 | S3-C4-N5-H25 -51°; S3-C4-S6-N7 -55°; C4-S6-N7-H27 95°; C15-C16-Si17-C18 41° | 13.2 |